**Vibrations (calculated, gas phase, harmonic)**

**O=[N+]([O-])c1ccc([C@H]2N[C@H]2OC(F)(F)F)cc1, C9H7F3N2O3**

Vibrational wavenumbers, cm⁻¹: 30, 31, 35, 60, 82, 126, 155, 196, 258, 283, 328, 399, 401, 418, 439, 474, 502, 532, 564, 613, 628, 640, 678, 702, 718, 764, 791, 837, 851, 870, 884, 903, 941, 974, 985, 1003, 1035, 1058, 1119, 1126, 1134, 1173, 1196, 1199, 1223, 1236, 1261, 1269, 1320, 1329, 1347, 1386, 1414, 1440, 1481, 1540, 1586, 1654, 1656, 3149, 3176, 3185, 3217, 3236, 3236, 3554
Zero-point energy: 430.9 kJ/mol
Entropy at 298.15 K (vibrations below 60 cm^-1 counted as 60): 502.6 J/(mol K)
Rotational constants (GHz): 0.892, 0.254, 0.231

**CC(=O)[C@H]1C[C@@H]([N+](=O)[O-])CO1, C6H9NO4**

Vibrational wavenumbers, cm⁻¹: 40, 52, 84, 139, 152, 212, 266, 302, 341, 427, 458, 476, 592, 610, 671, 728, 773, 844, 878, 902, 963, 974, 990, 1012, 1046, 1082, 1116, 1137, 1195, 1240, 1255, 1271, 1314, 1328, 1350, 1367, 1382, 1400, 1414, 1467, 1478, 1487, 1521, 1611, 1778, 3017, 3027, 3056, 3094, 3131, 3133, 3157, 3160, 3171
Zero-point energy: 413.1 kJ/mol
Entropy at 298.15 K (vibrations below 60 cm^-1 counted as 60): 422.6 J/(mol K)
Rotational constants (GHz): 1.872, 0.891, 0.807

**O=C(O)N(O)Oc1ccccc1, C7H7NO4**

Vibrational wavenumbers, cm⁻¹: 39, 52, 70, 147, 223, 260, 295, 347, 411, 416, 493, 510, 531, 567, 599, 620, 677, 700, 763, 778, 836, 838, 859, 911, 982, 998, 1002, 1018, 1046, 1092, 1104, 1172, 1189, 1225, 1233, 1330, 1354, 1391, 1482, 1494, 1528, 1644, 1651, 1867, 3188, 3196, 3205, 3214, 3234, 3623, 3767
Zero-point energy: 365.9 kJ/mol
Entropy at 298.15 K (vibrations below 60 cm^-1 counted as 60): 425.4 J/(mol K)
Rotational constants (GHz): 2.522, 0.519, 0.466

**NCn1ccnn1, C3H6N4**

Vibrational wavenumbers, cm⁻¹: 55, 135, 280, 402, 428, 649, 691, 723, 780, 871, 874, 900, 962, 1048, 1081, 1137, 1152, 1160, 1257, 1299, 1351, 1404, 1410, 1487, 1503, 1525, 1676, 3097, 3158, 3275, 3294, 3521, 3610
Zero-point energy: 276.3 kJ/mol
Entropy at 298.15 K (vibrations below 60 cm^-1 counted as 60): 332.6 J/(mol K)
Rotational constants (GHz): 7.199, 2.047, 1.782

**C=C/C=C(/C(N)=O)C(=O)c1ccncc1, C11H10N2O2**

Vibrational wavenumbers, cm⁻¹: 34, 52, 59, 77, 120, 142, 190, 202, 239, 283, 331, 378, 384, 386, 408, 440, 447, 527, 607, 627, 668, 674, 683, 724, 748, 770, 793, 852, 896, 920, 953, 974, 976, 992, 1006, 1009, 1025, 1087, 1099, 1106, 1127, 1216, 1237, 1255, 1268, 1332, 1351, 1361, 1391, 1440, 1458, 1524, 1604, 1616, 1624, 1638, 1674, 1704, 1756, 3151, 3159, 3180, 3182, 3187, 3209, 3215, 3250, 3571, 3716
Zero-point energy: 504.1 kJ/mol
Entropy at 298.15 K (vibrations below 60 cm^-1 counted as 60): 489.1 J/(mol K)
Rotational constants (GHz): 0.884, 0.434, 0.346

**Fc1cccc(CCBr)c1, C8H8BrF**

Vibrational wavenumbers, cm⁻¹: 32, 73, 78, 187, 239, 268, 299, 447, 459, 522, 551, 584, 678, 715, 762, 767, 804, 890, 910, 950, 990, 992, 1021, 1061, 1093, 1137, 1168, 1179, 1238, 1289, 1294, 1322, 1340, 1352, 1485, 1486, 1502, 1527, 1642, 1662, 3062, 3098, 3112, 3167, 3180, 3196, 3202, 3223
Zero-point energy: 366.3 kJ/mol
Entropy at 298.15 K (vibrations below 60 cm^-1 counted as 60): 412.9 J/(mol K)
Rotational constants (GHz): 2.692, 0.311, 0.286